A relaxed molecule: computed positions (bohr); atoms in the order of the SMILES, hydrogens last

## Nc1ccc(/C=C\C=C\c2ccco2)cc1

atom x y z
N1 4.098 8.545 -1.494
C2 3.280 6.125 -2.149
C3 3.480 4.127 -0.438
C4 2.764 1.701 -1.124
C5 1.816 1.178 -3.535
C6 1.041 -1.353 -4.349
C7 -0.126 -3.151 -2.966
C8 -1.042 -2.905 -0.406
C9 -2.042 -4.862 0.883
C10 -3.039 -4.706 3.405
C11 -4.119 -6.472 4.946
C12 -4.749 -5.208 7.245
C13 -4.008 -2.777 6.936
O14 -2.962 -2.429 4.616
C15 1.687 3.185 -5.253
C16 2.387 5.617 -4.580
H17 3.287 9.943 -2.495
H18 4.046 8.909 0.371
H19 4.237 4.474 1.430
H20 3.001 0.182 0.221
H21 1.433 -1.798 -6.311
H22 -0.493 -4.949 -3.879
H23 -0.979 -1.068 0.488
H24 -2.132 -6.717 0.021
H25 -4.420 -8.428 4.478
H26 -5.630 -5.997 8.896
H27 -4.084 -1.134 8.127
H28 1.002 2.833 -7.148
H29 2.258 7.135 -5.947

Angles: N1–C2–C3 121°, N1–C2–C16 121°, C3–C2–C16 119°, C2–C3–C4 121°, C3–C4–C5 121°, C4–C5–C6 123°, C4–C5–C15 117°, C6–C5–C15 119°, C5–C6–C7 128°, C6–C7–C8 127°, C7–C8–C9 122°, C8–C9–C10 125°, C9–C10–C11 132°, C9–C10–O14 118°, C11–C10–O14 110°, C10–C11–C12 107°, C11–C12–C13 106°, C12–C13–O14 111°, C10–O14–C13 107°, C5–C15–C16 122°, C2–C16–C15 120°